Conformers (computed, isolated molecules, atoms numbered as in the SMILES, hydrogens last, ±0.1 kcal/mol):

**C#C[C@@]12CCC[C@]1(Cl)N[C@H](C(C)=O)S2**

{"conformer": "1", "shape": "N9-C10-C11-C12 165°; hydrogen bond N9-H···O13 2.12 Å", "relative_energy_kcal_per_mol": 0.00}
{"conformer": "2", "shape": "N9-C10-C11-C12 -167°", "relative_energy_kcal_per_mol": 1.72}
{"conformer": "3", "shape": "N9-C10-C11-C12 -32°", "relative_energy_kcal_per_mol": 1.80}
{"conformer": "4", "shape": "N9-C10-C11-C12 172°; hydrogen bond N9-H···O13 2.14 Å", "relative_energy_kcal_per_mol": 3.04}
{"conformer": "5", "shape": "N9-C10-C11-C12 169°", "relative_energy_kcal_per_mol": 4.70}

**C#C[C@@]12CCC[C@@]1(F)N[C@@H](NCc1ccccc1)C2**

{"conformer": "1", "shape": "N9-C10-N11-C12 -57°; C10-N11-C12-C13 -67°; N11-C12-C13-C14 -48°", "relative_energy_kcal_per_mol": 0.00}
{"conformer": "2", "shape": "N9-C10-N11-C12 -61°; C10-N11-C12-C13 -180°; N11-C12-C13-C14 41°", "relative_energy_kcal_per_mol": 0.43}
{"conformer": "3", "shape": "N9-C10-N11-C12 -60°; C10-N11-C12-C13 178°; N11-C12-C13-C14 -115°", "relative_energy_kcal_per_mol": 0.49}
{"conformer": "4", "shape": "N9-C10-N11-C12 -79°; C10-N11-C12-C13 56°; N11-C12-C13-C14 73°", "relative_energy_kcal_per_mol": 1.04}
{"conformer": "5", "shape": "N9-C10-N11-C12 -175°; C10-N11-C12-C13 71°; N11-C12-C13-C14 -132°", "relative_energy_kcal_per_mol": 1.48}